One bond to hydrogen stretched or pressed, calculated positions (Å) and forces (kcal/mol/Å, ±0.2). Atoms in the order of the SMILES, hydrogens last

molecule,bond,relaxed length (Å),length (Å),"force on H, away from its neighbour (kcal/mol/Å)",energy above the relaxed shape (kcal/mol)
CC(C)(C)NC(=O)Nc1ccc(C#N)cc1,C1–H18,1.087,1.196,-62.6,3.8
CSC(=O)/C=C/[C@@H](O)Br,C1–H12,1.086,0.956,150.8,8.7

CC(C)(C)NC(=O)Nc1ccc(C#N)cc1:

31
positions, forces
C -3.192 1.205 0.488 30.5 -1.6 46.7
C -2.902 0.001 -0.404 1.6 -0.6 2.2
C -3.224 -1.301 0.323 -0.9 0.0 0.2
C -3.729 0.091 -1.680 -0.4 0.4 0.4
N -1.497 -0.008 -0.840 0.7 -0.3 0.5
C -0.437 -0.045 0.023 -0.2 0.1 -0.2
O -0.540 -0.167 1.227 0.6 -0.7 0.1
N 0.785 0.051 -0.635 -0.4 -0.1 -0.2
C 2.059 0.016 -0.069 -0.1 0.1 0.7
C 2.301 0.107 1.305 0.0 0.0 -0.4
C 3.607 0.088 1.770 0.3 0.0 0.9
C 4.684 -0.020 0.890 -0.4 -0.2 -0.7
C 6.027 -0.041 1.385 1.0 0.2 0.6
N 7.115 -0.057 1.783 -0.5 -0.1 -0.2
C 4.440 -0.110 -0.482 -0.4 -0.2 -0.3
C 3.141 -0.094 -0.951 0.8 0.2 -0.4
H -4.245 1.211 0.768 0.9 -0.2 1.7
H -2.529 1.163 1.483 -34.7 2.2 -52.1
H -2.974 2.132 -0.042 1.3 0.1 1.5
H -3.031 -2.154 -0.326 0.1 -0.2 -0.3
H -2.623 -1.399 1.222 0.1 0.1 0.1
H -4.278 -1.310 0.602 0.3 0.0 0.0
H -3.527 -0.758 -2.333 0.1 0.2 0.2
H -3.512 1.014 -2.220 -0.1 0.0 -0.2
H -4.790 0.089 -1.434 0.2 0.1 -0.1
H -1.327 0.357 -1.761 0.1 0.2 -0.5
H 0.765 -0.042 -1.635 0.0 0.0 -0.2
H 1.475 0.183 1.990 -0.1 0.0 0.0
H 3.795 0.157 2.832 -0.2 0.0 -0.3
H 5.267 -0.197 -1.172 -0.1 0.1 0.2
H 2.957 -0.165 -2.016 0.1 0.0 0.2

CSC(=O)/C=C/[C@@H](O)Br:

16
positions, forces
C -2.997 -0.177 -2.153 142.7 -21.5 -1.8
S -2.394 0.293 -0.529 1.7 -0.4 0.1
C -0.682 -0.072 -0.771 0.4 0.0 0.0
O -0.241 -0.498 -1.814 0.0 0.2 0.7
C 0.133 0.200 0.437 -0.4 -0.2 -0.7
C 1.442 -0.055 0.422 0.7 -0.1 0.1
C 2.333 0.180 1.582 -0.1 0.0 -0.4
O 1.645 0.738 2.633 0.1 0.1 0.1
Br 3.107 -1.588 2.093 0.1 -0.1 0.1
H -2.528 0.437 -2.915 2.1 -0.9 0.4
H -2.774 -1.223 -2.340 2.3 0.1 -0.1
H -3.942 -0.035 -2.148 -149.1 22.5 1.1
H -0.357 0.597 1.314 -0.2 0.1 0.3
H 1.902 -0.460 -0.470 -0.1 0.1 0.0
H 3.223 0.741 1.304 -0.2 0.0 0.1
H 2.259 0.901 3.354 0.0 0.0 0.1